# Computed reaction thermochemistry (gas phase, 298.15 K, machine-learned potential, ±0.03 eV)

reaction	heat of reaction (eV)	ΔG (eV)
CC(=O)Nc1cc([N+](=O)[O-])c(CN)[nH]1 + O ⇌ CC(=O)Nc1ccc(CN)[nH]1 + O[N+](=O)[O-]	1.407	1.324
CC(=O)Nc1cc(Cl)c(CN)[nH]1 + Cl ⇌ CC(=O)Nc1ccc(CN)[nH]1 + ClCl	1.219	1.202
CC + NCc1ccc(NC=O)[nH]1 ⇌ CC(=O)Nc1ccc(CN)[nH]1 + C	-0.386	-0.379
CC(=O)Nc1ccc(C)[nH]1 + CN ⇌ CC(=O)Nc1ccc(CN)[nH]1 + C	-0.201	-0.109
NCc1ccc(NC(=O)CCl)[nH]1 + Cl ⇌ CC(=O)Nc1ccc(CN)[nH]1 + ClCl	1.166	1.111
CC(=O)Nc1[nH]c(CN)cc1[N+](=O)[O-] + O ⇌ CC(=O)Nc1ccc(CN)[nH]1 + O[N+](=O)[O-]	1.649	1.562
CC(=O)Nc1[nH]c(CN)cc1Cl + Cl ⇌ CC(=O)Nc1ccc(CN)[nH]1 + ClCl	1.254	1.238
CC(=O)O + NCc1ccc(N)[nH]1 ⇌ CC(=O)Nc1ccc(CN)[nH]1 + O	-0.233	-0.158
CC + CN(C)c1ccc(NC=O)[nH]1 ⇌ CC(=O)Nc1ccc(N(C)C)[nH]1 + C	-0.387	-0.380
CC(=O)Nc1cc(Cl)c(N(C)C)[nH]1 + Cl ⇌ CC(=O)Nc1ccc(N(C)C)[nH]1 + ClCl	1.164	1.152
CC(=O)O + CN(C)c1ccc(N)[nH]1 ⇌ CC(=O)Nc1ccc(N(C)C)[nH]1 + O	-0.273	-0.172
CN(C)c1ccc(NC(=O)CCl)[nH]1 + Cl ⇌ CC(=O)Nc1ccc(N(C)C)[nH]1 + ClCl	1.164	1.107
CC(=O)Nc1[nH]c(N(C)C)cc1[N+](=O)[O-] + O ⇌ CC(=O)Nc1ccc(N(C)C)[nH]1 + O[N+](=O)[O-]	1.668	1.582
CC(=O)Nc1cc([N+](=O)[O-])c(N(C)C)[nH]1 + O ⇌ CC(=O)Nc1ccc(N(C)C)[nH]1 + O[N+](=O)[O-]	1.341	1.263
CC(=O)Nc1ccc(N(C)CCl)[nH]1 + Cl ⇌ CC(=O)Nc1ccc(N(C)C)[nH]1 + ClCl	1.439	1.406
CC(=O)Nc1[nH]c(N(C)C)cc1Cl + Cl ⇌ CC(=O)Nc1ccc(N(C)C)[nH]1 + ClCl	1.254	1.239
CC(=O)Nc1[nH]c(O)cc1[N+](=O)[O-] + O ⇌ CC(=O)Nc1ccc(O)[nH]1 + O[N+](=O)[O-]	1.633	1.539
O=C(CCl)Nc1ccc(O)[nH]1 + Cl ⇌ CC(=O)Nc1ccc(O)[nH]1 + ClCl	1.165	1.109
CC + O=CNc1ccc(O)[nH]1 ⇌ CC(=O)Nc1ccc(O)[nH]1 + C	-0.388	-0.381
CC(=O)Nc1cc([N+](=O)[O-])c(O)[nH]1 + O ⇌ CC(=O)Nc1ccc(O)[nH]1 + O[N+](=O)[O-]	1.688	1.579
CC(=O)Nc1[nH]c(O)cc1Cl + Cl ⇌ CC(=O)Nc1ccc(O)[nH]1 + ClCl	1.237	1.221
CC(=O)O + Nc1ccc(O)[nH]1 ⇌ CC(=O)Nc1ccc(O)[nH]1 + O	-0.239	-0.155
CC(=O)Nc1cc(Cl)c(O)[nH]1 + Cl ⇌ CC(=O)Nc1ccc(O)[nH]1 + ClCl	1.217	1.189
CC(=O)Nc1[nH]c(S(C)(=O)=O)cc1Cl + Cl ⇌ CC(=O)Nc1ccc(S(C)(=O)=O)[nH]1 + ClCl	1.200	1.181
CC + CS(=O)(=O)c1ccc(NC=O)[nH]1 ⇌ CC(=O)Nc1ccc(S(C)(=O)=O)[nH]1 + C	-0.411	-0.405
CC(=O)O + CS(=O)(=O)c1ccc(N)[nH]1 ⇌ CC(=O)Nc1ccc(S(C)(=O)=O)[nH]1 + O	-0.215	-0.130
CS(=O)(=O)c1ccc(NC(=O)CCl)[nH]1 + Cl ⇌ CC(=O)Nc1ccc(S(C)(=O)=O)[nH]1 + ClCl	1.140	1.081
CC(=O)Nc1cc([N+](=O)[O-])c(S(C)(=O)=O)[nH]1 + O ⇌ CC(=O)Nc1ccc(S(C)(=O)=O)[nH]1 + O[N+](=O)[O-]	1.141	1.062
CC(=O)Nc1[nH]c(S(C)(=O)=O)cc1[N+](=O)[O-] + O ⇌ CC(=O)Nc1ccc(S(C)(=O)=O)[nH]1 + O[N+](=O)[O-]	1.472	1.388
CC(=O)Nc1cc(Cl)c(S(C)(=O)=O)[nH]1 + Cl ⇌ CC(=O)Nc1ccc(S(C)(=O)=O)[nH]1 + ClCl	1.113	1.089
CC(=O)Nc1ccc(S(=O)(=O)CCl)[nH]1 + Cl ⇌ CC(=O)Nc1ccc(S(C)(=O)=O)[nH]1 + ClCl	1.029	0.992
O=C(CCl)Nc1ccc([N+](=O)[O-])[nH]1 + Cl ⇌ CC(=O)Nc1ccc([N+](=O)[O-])[nH]1 + ClCl	1.134	1.078
CC + O=CNc1ccc([N+](=O)[O-])[nH]1 ⇌ CC(=O)Nc1ccc([N+](=O)[O-])[nH]1 + C	-0.418	-0.412
CC(=O)Nc1cc([N+](=O)[O-])c([N+](=O)[O-])[nH]1 + O ⇌ CC(=O)Nc1ccc([N+](=O)[O-])[nH]1 + O[N+](=O)[O-]	0.829	0.776
CC(=O)Nc1cc(Cl)c([N+](=O)[O-])[nH]1 + Cl ⇌ CC(=O)Nc1ccc([N+](=O)[O-])[nH]1 + ClCl	1.031	1.013
CC(=O)O + Nc1ccc([N+](=O)[O-])[nH]1 ⇌ CC(=O)Nc1ccc([N+](=O)[O-])[nH]1 + O	-0.201	-0.128
CC(=O)Nc1[nH]c([N+](=O)[O-])cc1[N+](=O)[O-] + O ⇌ CC(=O)Nc1ccc([N+](=O)[O-])[nH]1 + O[N+](=O)[O-]	1.423	1.342
CC(=O)Nc1[nH]c([N+](=O)[O-])cc1Cl + Cl ⇌ CC(=O)Nc1ccc([N+](=O)[O-])[nH]1 + ClCl	1.179	1.161
CC(=O)Nc1ccc(N)[nH]1 + 2 O ⇌ CC(=O)Nc1ccc([N+](=O)[O-])[nH]1 + 3 [H][H]	4.559	4.455
CC(=O)Oc1cc([N+](=O)[O-])c(C(=O)O)[nH]1 + O ⇌ CC(=O)Oc1ccc(C(=O)O)[nH]1 + O[N+](=O)[O-]	1.180	1.086
CC(=O)O + O=C(O)c1ccc(O)[nH]1 ⇌ CC(=O)Oc1ccc(C(=O)O)[nH]1 + O	0.059	0.125
CC(=O)Oc1[nH]c(C(=O)O)cc1Cl + Cl ⇌ CC(=O)Oc1ccc(C(=O)O)[nH]1 + ClCl	1.113	1.097
CC(=O)Oc1cc(Cl)c(C(=O)O)[nH]1 + Cl ⇌ CC(=O)Oc1ccc(C(=O)O)[nH]1 + ClCl	1.090	1.066
CNC(=O)c1ccc(OC(C)=O)[nH]1 + O ⇌ CC(=O)Oc1ccc(C(=O)O)[nH]1 + CN	0.264	0.255
COC(=O)c1ccc(OC(C)=O)[nH]1 + O ⇌ CC(=O)Oc1ccc(C(=O)O)[nH]1 + CO	0.203	0.151
CC(=O)Oc1ccc[nH]1 + O=C=O ⇌ CC(=O)Oc1ccc(C(=O)O)[nH]1	0.017	0.487
O=C(CCl)Oc1ccc(C(=O)O)[nH]1 + Cl ⇌ CC(=O)Oc1ccc(C(=O)O)[nH]1 + ClCl	0.949	0.913
NCc1ccc(OC(=O)CCl)[nH]1 + Cl ⇌ CC(=O)Oc1ccc(CN)[nH]1 + ClCl	0.976	0.937
CC(=O)Oc1cc([N+](=O)[O-])c(CN)[nH]1 + O ⇌ CC(=O)Oc1ccc(CN)[nH]1 + O[N+](=O)[O-]	1.411	1.340
CC(=O)Oc1ccc(C)[nH]1 + CN ⇌ CC(=O)Oc1ccc(CN)[nH]1 + C	-0.217	-0.124
CC(=O)O + NCc1ccc(O)[nH]1 ⇌ CC(=O)Oc1ccc(CN)[nH]1 + O	0.023	0.089
CC(=O)Oc1cc(Cl)c(CN)[nH]1 + Cl ⇌ CC(=O)Oc1ccc(CN)[nH]1 + ClCl	1.211	1.190
CC(=O)Oc1[nH]c(CN)cc1[N+](=O)[O-] + O ⇌ CC(=O)Oc1ccc(CN)[nH]1 + O[N+](=O)[O-]	1.328	1.242
CC(=O)Oc1ccc(C(N)Cl)[nH]1 + Cl ⇌ CC(=O)Oc1ccc(CN)[nH]1 + ClCl	1.500	1.459
CC(=O)Oc1[nH]c(CN)cc1Cl + Cl ⇌ CC(=O)Oc1ccc(CN)[nH]1 + ClCl	1.156	1.138
CC(=O)Oc1[nH]c(N)cc1Cl + Cl ⇌ CC(=O)Oc1ccc(N)[nH]1 + ClCl	1.154	1.128
Nc1ccc(OC(=O)CCl)[nH]1 + Cl ⇌ CC(=O)Oc1ccc(N)[nH]1 + ClCl	0.974	0.932
CC(=O)O + Nc1ccc(O)[nH]1 ⇌ CC(=O)Oc1ccc(N)[nH]1 + O	0.007	0.072
CC + Nc1ccc(OC=O)[nH]1 ⇌ CC(=O)Oc1ccc(N)[nH]1 + C	-0.443	-0.441
CC(=O)Oc1[nH]c(N)cc1[N+](=O)[O-] + O ⇌ CC(=O)Oc1ccc(N)[nH]1 + O[N+](=O)[O-]	1.298	1.215
CC(=O)Oc1cc(Cl)c(N)[nH]1 + Cl ⇌ CC(=O)Oc1ccc(N)[nH]1 + ClCl	1.223	1.202
CC(=O)Oc1cc([N+](=O)[O-])c(N)[nH]1 + O ⇌ CC(=O)Oc1ccc(N)[nH]1 + O[N+](=O)[O-]	1.560	1.449